## Enthalpies of homolysis of CC(Br)S(C)(=O)=O (computed, isolated molecules, 298.15 K, ±0.4 kcal/mol)

bond,radicals formed,enthalpy of homolysis (kcal/mol)
C-H,[CH2]S(=O)(=O)C(C)Br + hydrogen atom ([H]),104.7
C-H,[CH2]C(Br)S(C)(=O)=O + hydrogen atom ([H]),101.3
C-H,C[C](Br)S(C)(=O)=O + hydrogen atom ([H]),97.0
C-C,methyl radical ([CH3]) + CS(=O)(=O)[CH]Br,90.9
C-S,CC(Br)[S](=O)=O + methyl radical ([CH3]),73.3
C-Br,C[CH]S(C)(=O)=O + bromine atom ([Br]),68.0
C-S,C[CH]Br + C[S](=O)=O,67.3